## Bonds broken and formed, computed (isolated molecules, 298.15 K, bond dissociation enthalpies in kJ/mol, ±2 kJ/mol)

CC(=[N+]=[N-])c1cccs1 + Cl (hydrogen chloride) -> CC(=[N+]=[N-])c1ccc(Cl)s1 + [H][H] (hydrogen); broken C-H in CC(=[N+]=[N-])c1cccs1 494.0, Cl-H in Cl (hydrogen chloride) 431.1; formed C-Cl in CC(=[N+]=[N-])c1ccc(Cl)s1 410.2, H-H in [H][H] (hydrogen) 435.4; ΔH 925.1 - 845.6 = 79.5 kJ/mol